## Computed bonds broken and formed (isolated molecules, 298.15 K, bond dissociation enthalpies in kJ/mol, ±2 kJ/mol)

COP(=O)(OC)C(C)CCF + [H][H] (hydrogen) -> CF (fluoromethane) + COP(=O)(OC)C(C)C; broken C-C in COP(=O)(OC)C(C)CCF 382.4, H-H in [H][H] (hydrogen) 435.4; formed C-H in CF (fluoromethane) 422.7, C-H in COP(=O)(OC)C(C)C 422.7; ΔH 817.8 - 845.4 = -27.6 kJ/mol